Calculated bond strengths of C#CCOCS(C)(=O)=O (isolated molecules, 298.15 K, from a machine-learned potential, ±2 kJ/mol)

bond	radicals formed	bond dissociation enthalpy (kJ/mol)
C-H	[C]#CCOCS(C)(=O)=O + [H]	558.7
C-C	[C]#C + [CH2]OCS(C)(=O)=O	507.7
C-H	C#CCOCS([CH2])(=O)=O + [H]	438.2
C-H	C#CCO[CH]S(C)(=O)=O + [H]	411.8
C-O	C#CC[O] + [CH2]S(C)(=O)=O	369.0
C-H	C#C[CH]OCS(C)(=O)=O + [H]	366.4
C-O	C#C[CH2] + CS(=O)(=O)C[O]	313.5
C-S	C#CCOC[S](=O)=O + [CH3]	298.5
C-S	C#CCO[CH2] + C[S](=O)=O	284.5